**Conformers, calculated (gas phase, atoms numbered as in the SMILES, hydrogens last, machine-learned potential, ±0.4 kJ/mol)**

CC(C)(C)[C@@H](NC(=O)c1ccccc1)C1CC1

conformer: shape | ΔE (kJ/mol)
1: C1-C2-C5-N6 -60°; C2-C5-N6-C7 -109°; C5-N6-C7-O8 5°; N6-C7-C9-C10 -25°; C2-C5-C15-C16 163° | 0.00
2: C1-C2-C5-N6 -60°; C2-C5-N6-C7 -119°; C5-N6-C7-O8 6°; N6-C7-C9-C10 156°; C2-C5-C15-C16 95° | 0.20
3: C1-C2-C5-N6 59°; C2-C5-N6-C7 -111°; C5-N6-C7-O8 -1°; N6-C7-C9-C10 -156°; C2-C5-C15-C16 -165° | 4.18
4: C1-C2-C5-N6 59°; C2-C5-N6-C7 -116°; C5-N6-C7-O8 -2°; N6-C7-C9-C10 157°; C2-C5-C15-C16 -165° | 4.79
5: C1-C2-C5-N6 -64°; C2-C5-N6-C7 91°; C5-N6-C7-O8 -5°; N6-C7-C9-C10 154°; C2-C5-C15-C16 164° | 12.40

O/N=C/c1ncnc2c1N[C@@H]1CCN[C@@H]21

1: H16-O1-N2-C3 -178°; N2-C3-C4-N5 176°; hydrogen bond N10-H···N2 2.30 Å | 0.00
2: H16-O1-N2-C3 -178°; N2-C3-C4-N5 176°; hydrogen bond N10-H···N2 2.28 Å | 2.41
3: H16-O1-N2-C3 180°; N2-C3-C4-N5 8° | 27.28

O/N=C/c1ncnc2c1N[C@@H]1CCN[C@H]21

1: H16-O1-N2-C3 178°; N2-C3-C4-N5 -177°; hydrogen bond N10-H···N2 2.29 Å | 0.00
2: H16-O1-N2-C3 -179°; N2-C3-C4-N5 177°; hydrogen bond N10-H···N2 2.29 Å | 7.47
3: H16-O1-N2-C3 179°; N2-C3-C4-N5 -178°; hydrogen bond N10-H···N2 2.28 Å | 8.79
4: H16-O1-N2-C3 -179°; N2-C3-C4-N5 177°; hydrogen bond N10-H···N2 2.29 Å | 12.80
5: H16-O1-N2-C3 -180°; N2-C3-C4-N5 177°; hydrogen bond N10-H···N2 2.28 Å | 12.90

O/N=C\c1ncnc2c1N[C@@H]1CCN[C@@H]21

1: H16-O1-N2-C3 -175°; N2-C3-C4-N5 144°; hydrogen bond N10-H···O1 1.99 Å | 0.00
2: H16-O1-N2-C3 -176°; N2-C3-C4-N5 143°; hydrogen bond N10-H···O1 1.99 Å | 2.69
3: H16-O1-N2-C3 -1°; N2-C3-C4-N5 3°; hydrogen bond O1-H···N5 1.75 Å | 2.85
4: H16-O1-N2-C3 -1°; N2-C3-C4-N5 2°; hydrogen bond O1-H···N5 1.75 Å | 6.08
5: H16-O1-N2-C3 2°; N2-C3-C4-N5 -3°; hydrogen bond O1-H···N5 1.76 Å | 18.92